Tautomeric equilibria (calculated, gas phase, 298.15 K, ±1.7 kJ/mol)

tautomer A	tautomer B	ΔH (A to B) (kJ/mol)	ΔG (A to B) (kJ/mol)
CCC(N)C(=O)OCN	CCC(N)=C(O)OCN	97	98
CCC(N)C(=O)OCN	CC=C(N)C(O)OCN	94	92
CCC(N)C(=O)OCN	CCC(=N)C(O)OCN	84	84